## Reaction enthalpies from bond strengths (computed, gas phase, 298.15 K, bond dissociation enthalpies in kcal/mol, ±0.5 kcal/mol)

CN=CCC(F)(F)F + hydrogen sulfide (S) → FC(F)(F)CS + C=NC: ΔH 10.3 kcal/mol
  broken: C-C in CN=CCC(F)(F)F 91.7, S-H in hydrogen sulfide (S) 90.9
  formed: C-S in FC(F)(F)CS 75.4, C-H in C=NC 96.9